# Computed proton affinities (isolated molecules, 298.15 K, from a machine-learned potential, ±0.5 kcal/mol)

## CSC=CC=CC=O

| ion formed | atom | proton affinity (kcal/mol) |
| --- | --- | --- |
| CSC=CC=CC=[OH+] | O | 216.7 |
| C[SH+]C=CC=CC=O | S | 192.9 |

## N#CC=CC=CB(O)O

| ion formed | atom | proton affinity (kcal/mol) |
| --- | --- | --- |
| [NH+]#CC=CC=CB(O)O | N | 195.2 |
| N#CC=CC=CB(O)[OH2+] | O | 176.6 |

## N#CC=CC=CC=O

| ion formed | atom | proton affinity (kcal/mol) |
| --- | --- | --- |
| N#CC=CC=CC=[OH+] | O | 192.8 |
| [NH+]#CC=CC=CC=O | N | 188.2 |

## N#CC=CC=CCN

| ion formed | atom | proton affinity (kcal/mol) |
| --- | --- | --- |
| N#CC=CC=CC[NH3+] | N | 217.6 |
| [NH+]#CC=CC=CCN | N | 199.6 |

## N#CC=CC=CN

| ion formed | atom | proton affinity (kcal/mol) |
| --- | --- | --- |
| [NH+]#CC=CC=CN | N | 210.3 |
| N#CC=CC=C[NH3+] | N | 197.4 |

## NC(=O)C=CC=CC=O

| ion formed | atom | proton affinity (kcal/mol) |
| --- | --- | --- |
| NC(=[OH+])C=CC=CC=O | O | 212.8 |
| NC(=O)C=CC=CC=[OH+] | O | 200.6 |

## NC=CC=CB(O)O

| ion formed | atom | proton affinity (kcal/mol) |
| --- | --- | --- |
| [NH3+]C=CC=CB(O)O | N | 208.9 |
| NC=CC=CB(O)[OH2+] | O | 194.1 |

## NC=CC=CC(F)(F)F

| ion formed | atom | proton affinity (kcal/mol) |
| --- | --- | --- |
| [NH3+]C=CC=CC(F)(F)F | N | 200.5 |

## NC=CC=CCCl

| ion formed | atom | proton affinity (kcal/mol) |
| --- | --- | --- |
| [NH3+]C=CC=CCCl | N | 207.7 |

## NC=CC=CCO

| ion formed | atom | proton affinity (kcal/mol) |
| --- | --- | --- |
| [NH3+]C=CC=CCO | N | 217.4 |

## NC=CC=CCl

| ion formed | atom | proton affinity (kcal/mol) |
| --- | --- | --- |
| [NH3+]C=CC=CCl | N | 207.5 |

## NC=CC=CF

| ion formed | atom | proton affinity (kcal/mol) |
| --- | --- | --- |
| [NH3+]C=CC=CF | N | 206.9 |